Bond dissociation enthalpies, calculated (isolated molecules, 298.15 K, machine-learned potential, ±0.5 kcal/mol)

**CS(=O)(=O)c1cccnc1CN**

bond  radicals formed                                  bond dissociation enthalpy (kcal/mol)
C-S   [CH3] (methyl radical) + NCc1ncccc1[S](=O)=O     72.5
C-S   C[S](=O)=O + NCc1[c]cccn1                        81.9
C-C   CS(=O)(=O)c1[c]nccc1 + [CH2]N                    93.5
C-N   [CH2]c1ncccc1S(C)(=O)=O + [NH2] (amino radical)  75.8
C-H   [CH2]S(=O)(=O)c1cccnc1CN + [H] (hydrogen atom)   104.0
C-H   CS(=O)(=O)c1[c]ccnc1CN + [H] (hydrogen atom)     114.3
C-H   CS(=O)(=O)c1c[c]cnc1CN + [H] (hydrogen atom)     114.0
C-H   CS(=O)(=O)c1cc[c]nc1CN + [H] (hydrogen atom)     107.7
C-H   CS(=O)(=O)c1cccnc1[CH]N + [H] (hydrogen atom)    74.7
N-H   CS(=O)(=O)c1cccnc1C[NH] + [H] (hydrogen atom)    101.2

**COCC=CC(=O)CC(=O)OC**

bond  radicals formed                                 bond dissociation enthalpy (kcal/mol)
C-O   [CH3] (methyl radical) + COC(=O)CC(=O)C=CC[O]   84.8
C-O   C[O] (methoxy radical) + [CH2]C=CC(=O)CC(=O)OC  68.1
C-C   [CH2]OC + [CH]=CC(=O)CC(=O)OC                   98.0
C-C   [CH]=CCOC + COC(=O)C[C]=O                       98.0
C-C   COCC=C[C]=O + [CH2]C(=O)OC                      77.9
C-C   [CH2]C(=O)C=CCOC + CO[C]=O                      85.7
C-O   COCC=CC(=O)C[C]=O + C[O] (methoxy radical)      100.3
C-O   COCC=CC(=O)CC([O])=O + [CH3] (methyl radical)   88.5
C-H   [CH2]OCC=CC(=O)CC(=O)OC + [H] (hydrogen atom)   96.8
C-H   CO[CH]C=CC(=O)CC(=O)OC + [H] (hydrogen atom)    76.3
C-H   COC[C]=CC(=O)CC(=O)OC + [H] (hydrogen atom)     110.8
C-H   COCC=[C]C(=O)CC(=O)OC + [H] (hydrogen atom)     108.4
C-H   COCC=CC(=O)[CH]C(=O)OC + [H] (hydrogen atom)    93.8
C-H   [CH2]OC(=O)CC(=O)C=CCOC + [H] (hydrogen atom)   99.7

**O=C(O)c1nccnc1S**

bond  radicals formed                             bond dissociation enthalpy (kcal/mol)
C-O   O=[C]c1nccnc1S + [OH] (hydroxyl radical)    112.4
C-C   O=[C]O + Sc1[c]nccn1                        100.7
C-S   O=C(O)c1[c]nccn1 + [SH] (sulfanyl radical)  87.7
O-H   [O]C(=O)c1nccnc1S + [H] (hydrogen atom)     113.1
C-H   O=C(O)c1n[c]cnc1S + [H] (hydrogen atom)     110.0
C-H   O=C(O)c1nc[c]nc1S + [H] (hydrogen atom)     108.0
S-H   O=C(O)c1nccnc1[S] + [H] (hydrogen atom)     87.1